# Calculated isomers (gas phase, 298.15 K)

## C12H11ClO (±0.03 eV)

isomer	enthalpy above the lowest of these (eV)
CCc1ccc(-c2ccc(Cl)cc2)o1	0.000
C#CCC[C@@H](C=O)c1ccc(Cl)cc1	1.664
C#CCC/C(O)=C/c1ccc(Cl)cc1	1.778

## C7H13NO2S (±0.009 eV)

isomer	enthalpy above the lowest of these (eV)
C=C(/C=C/N(C)C)S(C)(=O)=O	0.000
C=C(/C=C\N(C)C)S(C)(=O)=O	0.225

## C12H16N6O3Si (±0.04 eV)

isomer	enthalpy above the lowest of these (eV)
COC(=O)c1nc([Si](C)(C)C)c(C(=O)Nc2cncnn2)[nH]1	0.000
Cc1[nH]nnc1C#C[C@@H](C=O)[Si@](C)(CO)c1cnc(NN)o1	3.918

## C8H11FO2 (±0.009 eV)

isomer	enthalpy above the lowest of these (eV)
CC(=O)O/C=C\[C@@H]1C[C@H]1CF	0.000
CC(=O)O/C=C/[C@@H]1C[C@H]1CF	0.018
CC(=O)O/C=C/[C@@H]1C[C@@H]1CF	0.028
CC(=O)O/C=C\[C@@H]1C[C@@H]1CF	0.043